Computed isomers of C7H14N2O2 (isolated molecules, 298.15 K, ±0.9 kJ/mol)

isomer	enthalpy above the lowest of these (kJ/mol)
CC(C)(C)/C(CC(N)=O)=N/O	0.0
CC(C)(C)/C(CC(N)=O)=N\O	20.2